## Computed proton affinities (gas phase, 298.15 K, from a machine-learned potential, ±0.5 kcal/mol)

### CSCC=NCN

ion formed: atom, proton affinity (kcal/mol)
- CSCC=[NH+]CN: N, 229.0
- CSCC=NC[NH3+]: N, 217.9

### C#Cc1ccnc(C=O)n1

- C#Cc1ccnc(C=O)[nH+]1: N, 214.3
- C#Cc1cc[nH+]c(C=O)n1: N, 214.3
- C#Cc1ccnc(C=[OH+])n1: O, 197.4

### c1ccc(OCc2ccoc2)cc1

- c1ccc([OH+]Cc2ccoc2)cc1: O, 195.0

### C=CCSC=Cc1cccs1

- C=CC[SH+]C=Cc1cccs1: S, 205.4

### COC(=O)CSCC1CC1

- COC(=[OH+])CSCC1CC1: O, 206.7
- COC(=O)C[SH+]CC1CC1: S, 205.9
- C[OH+]C(=O)CSCC1CC1: O, 189.0

### NS(=O)(=O)c1ccnc(NCc2ccnc3c2CCCCCC3)n1

- NS(=O)(=O)c1ccnc(NCc2cc[nH+]c3c2CCCCCC3)n1: N, 237.5
- NS(=O)(=O)c1ccnc(NCc2ccnc3c2CCCCCC3)[nH+]1: N, 224.3
- NS(=O)(=O)c1cc[nH+]c(NCc2ccnc3c2CCCCCC3)n1: N, 220.6
- NS(=O)(=O)c1ccnc([NH2+]Cc2ccnc3c2CCCCCC3)n1: N, 209.0
- NS(=O)(=[OH+])c1ccnc(NCc2ccnc3c2CCCCCC3)n1: O, 200.2

### COC(=O)c1cnn[nH]1

- COC(=O)c1c[nH+]n[nH]1: N, 212.2
- COC(=O)c1cn[nH+][nH]1: N, 199.8
- COC(=[OH+])c1cnn[nH]1: O, 187.1
- C[OH+]C(=O)c1cnn[nH]1: O, 165.9

### O=CC(O)C(O)Cl

- OC(Cl)C(O)C=[OH+]: O, 187.1
- O=CC([OH2+])C(O)Cl: O, 184.2

### CC#CC=NOC(=O)CCN

- CC#CC=NOC(=O)CC[NH3+]: N, 227.2
- CC#CC=[NH+]OC(=O)CCN: N, 215.4

### CN(C)c1c[nH]c2cc(C#N)ccc12

- C[NH+](C)c1c[nH]c2cc(C#N)ccc12: N, 220.9
- CN(C)c1c[nH]c2cc(C#[NH+])ccc12: N, 204.3